# Reaction enthalpies from bond strengths, computed (isolated molecules, 298.15 K, bond dissociation enthalpies in kJ/mol, ±2 kJ/mol)

Cc1cc(C(F)(F)F)c(C)o1 + hydrogen bromide (Br) -> bromomethane (CBr) + Cc1cc(C(F)(F)F)co1
Broken: C-C in Cc1cc(C(F)(F)F)c(C)o1 478.2, Br-H in hydrogen bromide (Br) 364.7
Formed: C-Br in bromomethane (CBr) 293.5, C-H in Cc1cc(C(F)(F)F)co1 502.3
ΔH = 842.9 - 795.8 = 47.1 kJ/mol